Conformers, computed (isolated molecules, atoms numbered as in the SMILES, hydrogens last, ±0.004 eV)

**Cc1ccc(C[C@](N)(C#N)C(F)F)cc1**

conformer,shape,energy above the lowest (eV)
1,C4-C5-C6-C7 -94°; C5-C6-C7-N8 58°; C6-C7-N8-H23 -175°; C6-C7-C11-F12 62°,0.000
2,C4-C5-C6-C7 -82°; C5-C6-C7-N8 -177°; C6-C7-N8-H23 -180°; C6-C7-C11-F12 -60°,0.055
3,C4-C5-C6-C7 -92°; C5-C6-C7-N8 60°; C6-C7-N8-H23 -58°; C6-C7-C11-F12 -56°,0.061
4,C4-C5-C6-C7 -101°; C5-C6-C7-N8 -68°; C6-C7-N8-H23 -179°; C6-C7-C11-F12 61°,0.082

**O=C(Cc1ccc(F)cc1)[C@H](O)C1CC1**

conformer,shape,energy above the lowest (eV)
1,O1-C2-C3-C4 -121°; C2-C3-C4-C5 -115°; O1-C2-C11-O12 2°; C2-C11-O12-H23 -1°; C2-C11-C13-C14 76°; hydrogen bond O12-H···O1 1.96 Å,0.000
2,O1-C2-C3-C4 -105°; C2-C3-C4-C5 55°; O1-C2-C11-O12 4°; C2-C11-O12-H23 -2°; C2-C11-C13-C14 -163°; hydrogen bond O12-H···O1 1.98 Å,0.002
3,O1-C2-C3-C4 -107°; C2-C3-C4-C5 -124°; O1-C2-C11-O12 5°; C2-C11-O12-H23 -3°; C2-C11-C13-C14 -163°; hydrogen bond O12-H···O1 1.98 Å,0.002
4,O1-C2-C3-C4 -19°; C2-C3-C4-C5 -89°; O1-C2-C11-O12 0°; C2-C11-O12-H23 2°; C2-C11-C13-C14 77°; hydrogen bond O12-H···O1 1.97 Å,0.031
5,O1-C2-C3-C4 30°; C2-C3-C4-C5 -73°; O1-C2-C11-O12 9°; C2-C11-O12-H23 -7°; C2-C11-C13-C14 147°; hydrogen bond O12-H···O1 1.98 Å,0.038

**CSCCc1cccc(C(C)=O)c1**

conformer,shape,energy above the lowest (eV)
1,C1-S2-C3-C4 91°; S2-C3-C4-C5 -62°; C3-C4-C5-C6 -79°; C8-C9-C10-C11 178°,0.000
2,C1-S2-C3-C4 -91°; S2-C3-C4-C5 62°; C3-C4-C5-C6 -101°; C8-C9-C10-C11 -3°,0.002
3,C1-S2-C3-C4 -72°; S2-C3-C4-C5 -179°; C3-C4-C5-C6 91°; C8-C9-C10-C11 2°,0.018
4,C1-S2-C3-C4 -71°; S2-C3-C4-C5 -179°; C3-C4-C5-C6 -89°; C8-C9-C10-C11 -2°,0.027
5,C1-S2-C3-C4 71°; S2-C3-C4-C5 179°; C3-C4-C5-C6 89°; C8-C9-C10-C11 -180°,0.030

**C#CCOCC=O**

conformer,shape,energy above the lowest (eV)
1,C2-C3-O4-C5 -62°; C3-O4-C5-C6 -71°; O4-C5-C6-O7 3°,0.000
2,C2-C3-O4-C5 65°; C3-O4-C5-C6 180°; O4-C5-C6-O7 -173°,0.002
3,C2-C3-O4-C5 61°; C3-O4-C5-C6 -88°; O4-C5-C6-O7 166°,0.017
4,C2-C3-O4-C5 67°; C3-O4-C5-C6 76°; O4-C5-C6-O7 -163°,0.035

**C/N=C(/Cc1ccc(F)cc1)C(C)(C)C**

conformer,shape,energy above the lowest (eV)
1,N2-C3-C4-C5 -102°; C3-C4-C5-C6 50°; N2-C3-C12-C13 -168°,0.000
2,N2-C3-C4-C5 -100°; C3-C4-C5-C6 54°; N2-C3-C12-C13 75°,0.000
3,N2-C3-C4-C5 -102°; C3-C4-C5-C6 45°; N2-C3-C12-C13 168°,0.025
4,N2-C3-C4-C5 1°; C3-C4-C5-C6 -93°; N2-C3-C12-C13 166°,0.085

**CS(=O)(=O)c1ncc2c(n1)CCC[C@H](N)S2**

conformer,shape,energy above the lowest (eV)
1,C1-S2-C5-N6 4°; C13-C14-N15-H28 -63°,0.000
2,C1-S2-C5-N6 -3°; C13-C14-N15-H28 -177°,0.007
3,C1-S2-C5-N6 177°; C13-C14-N15-H28 -64°,0.023
4,C1-S2-C5-N6 -177°; C13-C14-N15-H28 -178°,0.029
5,C1-S2-C5-N6 -3°; C13-C14-N15-H28 54°,0.068